Computed enthalpies of homolysis (gas phase, 298.15 K, ±2 kJ/mol)

**NCC(=O)NCC(N)=O**

bond  radicals formed                             enthalpy of homolysis (kJ/mol)
N-H   [NH]C(=O)CNC(=O)CN + hydrogen atom ([H])    478.9
N-H   NCC(=O)[N]CC(N)=O + hydrogen atom ([H])     463.2
C-N   NCC(=O)NC[C]=O + amino radical ([NH2])      424.9
N-H   [NH]CC(=O)NCC(N)=O + hydrogen atom ([H])    418.9
C-N   NC[C]=O + [NH]CC(N)=O                       408.5
C-N   [NH]C(=O)CN + [CH2]C(N)=O                   402.6
C-H   N[CH]C(=O)NCC(N)=O + hydrogen atom ([H])    364.2
C-H   NCC(=O)N[CH]C(N)=O + hydrogen atom ([H])    359.2
C-N   amino radical ([NH2]) + [CH2]C(=O)NCC(N)=O  353.6
C-C   [CH2]N + NC(=O)CN[C]=O                      352.4
C-C   [CH2]NC(=O)CN + N[C]=O                      344.6

**FC(F)(F)C=Cc1ccccc1**

bond  radicals formed                               enthalpy of homolysis (kJ/mol)
C-C   [CH]=CC(F)(F)F + phenyl radical ([c]1ccccc1)  495.4
C-H   FC(F)(F)[C]=Cc1ccccc1 + hydrogen atom ([H])   474.8
C-H   FC(F)(F)C=Cc1[c]cccc1 + hydrogen atom ([H])   473.7
C-H   FC(F)(F)C=Cc1cc[c]cc1 + hydrogen atom ([H])   473.3
C-H   FC(F)(F)C=Cc1c[c]ccc1 + hydrogen atom ([H])   472.4
C-F   fluorine atom ([F]) + F[C](F)C=Cc1ccccc1      465.5
C-C   F[C](F)F + [CH]=Cc1ccccc1                     458.9
C-H   FC(F)(F)C=[C]c1ccccc1 + hydrogen atom ([H])   439.5